Distorted molecules: computed positions (Å) and forces (eV/Å, ±0.009); atoms in the order of the SMILES, hydrogens last

CC/C=C\C(=O)OCc1ccc(C)cc1

Energy above the relaxed shape: 2.853 eV

{"atoms": ["C", "C", "C", "C", "C", "O", "O", "C", "C", "C", "C", "C", "C", "C", "C", "H", "H", "H", "H", "H", "H", "H", "H", "H", "H", "H", "H", "H", "H", "H", "H"],
 "positions": [[-0.553, 4.018, 0.008], [-0.831, 3.866, 1.488], [0.252, 3.196, 2.208], [0.506, 1.874, 2.326], [-0.351, 0.833, 1.801], [-1.418, 0.927, 1.152], [0.042, -0.344, 2.123], [-0.692, -1.517, 1.752], [-0.208, -1.941, 0.366], [-0.879, -1.491, -0.669], [-0.445, -1.886, -2.062], [0.606, -2.667, -2.156], [1.108, -2.926, -3.492], [1.38, -3.08, -1.113], [0.869, -2.625, 0.174], [-0.391, 3.183, -0.551], [-1.413, 4.606, -0.515], [0.285, 4.729, -0.189], [-1.016, 4.86, 1.924], [-1.766, 3.253, 1.429], [0.983, 3.864, 2.548], [1.319, 1.493, 2.851], [-1.728, -1.348, 1.716], [-0.434, -2.291, 2.384], [-1.807, -0.895, -0.675], [-1.026, -1.627, -2.91], [0.37, -2.876, -4.305], [1.924, -2.396, -3.91], [1.454, -4.109, -3.571], [2.215, -3.618, -1.234], [1.481, -3.002, 1.113]],
 "forces": [[-0.61, 5.14, -0.646], [-2.131, -0.593, -0.873], [0.145, -1.521, -0.439], [-1.263, 1.409, -0.702], [-4.334, 0.507, -2.083], [1.732, 1.062, 0.803], [2.006, -2.483, 1.928], [1.237, 0.8, -2.618], [-3.357, 2.657, 3.477], [-2.557, 0.738, -7.411], [-3.461, 2.293, 5.044], [2.857, -0.68, -2.065], [0.268, -5.057, -2.888], [-4.34, 3.188, 4.196], [7.922, -5.749, 0.266], [0.374, -2.589, -1.006], [1.079, -1.187, 1.041], [-0.173, -0.659, 0.266], [-0.072, -0.473, -0.136], [0.68, 0.508, 0.946], [1.079, 0.705, 0.855], [1.452, -0.238, 0.773], [-1.202, 0.436, 0.196], [0.542, -1.099, 1.863], [0.728, -0.308, 0.654], [-0.356, 0.434, -0.477], [-0.254, 0.116, 0.499], [1.038, 0.872, 0.412], [-0.644, 2.791, 0.192], [2.862, -1.883, -0.209], [-1.245, 0.861, -1.855]]}

N#CCCSSCc1ccccc1

Energy above the relaxed shape: 1.294 eV

{"atoms": ["N", "C", "C", "C", "S", "S", "C", "C", "C", "C", "C", "C", "C", "H", "H", "H", "H", "H", "H", "H", "H", "H", "H", "H"],
 "positions": [[0.137, 1.413, 3.723], [-0.23, 0.407, 3.169], [-0.46, -0.752, 2.486], [0.652, -1.131, 1.473], [0.292, -2.682, 0.512], [-1.51, -2.286, -0.291], [-1.21, -1.366, -1.801], [-0.413, -0.076, -1.561], [0.927, 0.042, -1.85], [1.678, 1.179, -1.509], [1.044, 2.114, -0.814], [-0.279, 2.074, -0.507], [-1.008, 1.006, -0.864], [-0.495, -1.643, 3.212], [-1.364, -0.719, 1.95], [1.571, -1.392, 1.987], [0.885, -0.258, 0.814], [-2.139, -1.224, -2.263], [-0.716, -1.888, -2.521], [1.381, -0.817, -2.353], [2.66, 1.288, -1.78], [1.612, 3.086, -0.536], [-0.883, 2.869, 0.054], [-2.078, 0.87, -0.583]],
 "forces": [[-1.632, -3.818, -2.083], [2.643, 6.967, 3.767], [0.757, -5.091, -0.598], [0.217, 0.667, -0.474], [0.2, 1.002, 0.368], [-0.623, -0.387, 0.077], [1.239, 2.257, 1.512], [-1.047, 0.303, 0.785], [0.542, -1.237, -0.902], [-1.584, -2.543, -0.673], [1.799, 5.335, 1.598], [-2.639, 1.986, 1.819], [-1.938, -2.691, -0.648], [-0.303, 1.3, -0.852], [-1.364, 0.007, -0.571], [0.139, 0.01, 0.207], [-0.306, -0.897, 0.321], [-1.748, 0.666, -0.135], [1.758, -2.048, -1.62], [0.141, 0.405, 0.066], [2.152, 0.05, -0.542], [-0.897, -1.809, -0.394], [1.607, -0.892, -0.818], [0.889, 0.456, -0.209]]}